**Calculated enthalpies of isomers of C10H20Si (gas phase, 298.15 K, from a machine-learned potential, ±2 kJ/mol)**

| isomer | ΔH relative to the lowest isomer listed (kJ/mol) |
| --- | --- |
| CC/C=C/[C@H]1C[C@@H]1[Si](C)(C)C | 0 |
| C[Si](C)(C)[C@H]1C[C@@H]1C1CCC1 | 28 |
| [SiH3][C@@H]1CC[C@@H](C2CCC2)CC1 | 54 |
| C=C[C@H]([SiH3])C[C@H](C=C)C(C)C | 115 |